Bond lengths and angles of O=Cc1nncc(Cl)c1Cn1cc2ccccc2n1, calculated (gas phase, atoms numbered as in the SMILES, hydrogens last):

| bond | length (Å) |
| --- | --- |
| O1=C2 | 1.209 |
| C2-C3 | 1.493 |
| C3:N4 | 1.333 |
| N4:N5 | 1.327 |
| N5:C6 | 1.326 |
| C6:C7 | 1.397 |
| C7-Cl8 | 1.716 |
| C7:C9 | 1.382 |
| C9-C10 | 1.506 |
| C10-N11 | 1.450 |
| N11:C12 | 1.348 |
| C12:C13 | 1.392 |
| C13:C14 | 1.416 |
| C14:C15 | 1.369 |
| C15:C16 | 1.427 |
| C16:C17 | 1.369 |
| C17:C18 | 1.415 |
| C18:N19 | 1.346 |
| C9:C3 | 1.408 |
| N19:N11 | 1.345 |
| C18:C13 | 1.424 |
| C2-H20 | 1.099 |
| C6-H21 | 1.081 |
| C10-H22 | 1.084 |
| C10-H23 | 1.087 |
| C12-H24 | 1.075 |
| C14-H25 | 1.081 |
| C15-H26 | 1.081 |
| C16-H27 | 1.081 |
| C17-H28 | 1.080 |

| angle | value (degrees) |
| --- | --- |
| O1-C2-C3 | 125.1 |
| C2-C3-N4 | 110.8 |
| C2-C3-C9 | 124.6 |
| N4-C3-C9 | 124.5 |
| C3-N4-N5 | 120.2 |
| N4-N5-C6 | 118.7 |
| N5-C6-C7 | 123.4 |
| C6-C7-Cl8 | 118.2 |
| C6-C7-C9 | 118.9 |
| Cl8-C7-C9 | 122.8 |
| C7-C9-C10 | 122.5 |
| C7-C9-C3 | 114.2 |
| C10-C9-C3 | 123.3 |
| C9-C10-N11 | 110.1 |